# Calculated conformers (gas phase, atoms numbered as in the SMILES, hydrogens last, ±0.004 eV)

## S=C(Cl)Cc1cccs1

| conformer | shape | ΔE (eV) |
| --- | --- | --- |
| 1 | S1-C2-C4-C5 -112°; C2-C4-C5-C6 -109° | 0.000 |
| 2 | S1-C2-C4-C5 -107°; C2-C4-C5-C6 84° | 0.014 |
| 3 | S1-C2-C4-C5 -54°; C2-C4-C5-C6 100° | 0.082 |

## CCCC(C)(C)N(CO)c1ccc(S(=O)(=O)CNN)c(Cl)c1SC

| conformer | shape | ΔE (eV) |
| --- | --- | --- |
| 1 | C1-C2-C3-C4 -179°; C2-C3-C4-C5 65°; C3-C4-N7-C8 62°; C4-N7-C8-O9 -125°; N7-C8-O9-H40 35° | 0.000 |
| 2 | C1-C2-C3-C4 98°; C2-C3-C4-C5 -58°; C3-C4-N7-C8 54°; C4-N7-C8-O9 -105°; N7-C8-O9-H40 56° | 0.035 |
| 3 | C1-C2-C3-C4 -103°; C2-C3-C4-C5 54°; C3-C4-N7-C8 52°; C4-N7-C8-O9 -84°; N7-C8-O9-H40 -51° | 0.057 |
| 4 | C1-C2-C3-C4 178°; C2-C3-C4-C5 -61°; C3-C4-N7-C8 -162°; C4-N7-C8-O9 -160°; N7-C8-O9-H40 53° | 0.097 |
| 5 | C1-C2-C3-C4 169°; C2-C3-C4-C5 57°; C3-C4-N7-C8 177°; C4-N7-C8-O9 80°; N7-C8-O9-H40 74° | 0.136 |

## COC(=O)c1ccncc1C(F)(F)F

| conformer | shape | ΔE (eV) |
| --- | --- | --- |
| 1 | C1-O2-C3-O4 4°; O2-C3-C5-C6 -137°; C9-C10-C11-F12 -19° | 0.000 |
| 2 | C1-O2-C3-O4 0°; O2-C3-C5-C6 -37°; C9-C10-C11-F12 16° | 0.028 |

## N#C[C@H](C=O)CCCO

| conformer | shape | ΔE (eV) |
| --- | --- | --- |
| 1 | C2-C3-C4-O5 -163°; C2-C3-C6-C7 47°; C3-C6-C7-C8 58°; C6-C7-C8-O9 -67°; C7-C8-O9-H18 -60° | 0.000 |
| 2 | C2-C3-C4-O5 -149°; C2-C3-C6-C7 45°; C3-C6-C7-C8 63°; C6-C7-C8-O9 62°; C7-C8-O9-H18 -78°; hydrogen bond O9-H···O5 2.04 Å | 0.040 |
| 3 | C2-C3-C4-O5 -137°; C2-C3-C6-C7 -54°; C3-C6-C7-C8 -51°; C6-C7-C8-O9 -47°; C7-C8-O9-H18 -67° | 0.085 |
| 4 | C2-C3-C4-O5 142°; C2-C3-C6-C7 -60°; C3-C6-C7-C8 -180°; C6-C7-C8-O9 61°; C7-C8-O9-H18 180° | 0.088 |
| 5 | C2-C3-C4-O5 -122°; C2-C3-C6-C7 -175°; C3-C6-C7-C8 50°; C6-C7-C8-O9 -73°; C7-C8-O9-H18 -67° | 0.094 |